# Bond strengths, computed (isolated molecules, 298.15 K, from a machine-learned potential, ±2 kJ/mol)

## O=C1OCC(c2ccccc2)C1CO

bond	radicals formed	bond dissociation enthalpy (kJ/mol)
C-H	O=C1OCC(c2cc[c]cc2)C1CO + [H] (hydrogen atom)	473
C-H	O=C1OCC(c2c[c]ccc2)C1CO + [H] (hydrogen atom)	472
C-H	O=C1OCC(c2[c]cccc2)C1CO + [H] (hydrogen atom)	468
O-H	[O]CC1C(=O)OCC1c1ccccc1 + [H] (hydrogen atom)	448
C-C	O=C1OC[CH]C1CO + [c]1ccccc1 (phenyl radical)	428
C-H	O=C1O[CH]C(c2ccccc2)C1CO + [H] (hydrogen atom)	408
C-O	[CH2]C1C(=O)OCC1c1ccccc1 + [OH] (hydroxyl radical)	404
C-H	O=C1OCC(c2ccccc2)C1[CH]O + [H] (hydrogen atom)	396
C-H	O=C1OCC(c2ccccc2)[C]1CO + [H] (hydrogen atom)	393
C-H	O=C1OC[C](c2ccccc2)C1CO + [H] (hydrogen atom)	364
C-C	O=C1[CH]C(c2ccccc2)CO1 + [CH2]O	355

## Cc1ccc2cccc(S)c2c1

bond	radicals formed	bond dissociation enthalpy (kJ/mol)
C-H	Cc1ccc2cc[c]c(S)c2c1 + [H] (hydrogen atom)	474
C-H	Cc1ccc2[c]ccc(S)c2c1 + [H] (hydrogen atom)	474
C-H	Cc1c[c]c2cccc(S)c2c1 + [H] (hydrogen atom)	472
C-H	Cc1ccc2c[c]cc(S)c2c1 + [H] (hydrogen atom)	472
C-H	Cc1[c]cc2cccc(S)c2c1 + [H] (hydrogen atom)	472
C-H	Cc1[c]c2c(S)cccc2cc1 + [H] (hydrogen atom)	466
C-C	[CH3] (methyl radical) + Sc1cccc2cc[c]cc12	433
C-H	[CH2]c1ccc2cccc(S)c2c1 + [H] (hydrogen atom)	371
C-S	Cc1ccc2ccc[c]c2c1 + [SH] (sulfanyl radical)	367
S-H	Cc1ccc2cccc([S])c2c1 + [H] (hydrogen atom)	327

## NC(=O)c1nccc(-c2ccccc2)n1

bond	radicals formed	bond dissociation enthalpy (kJ/mol)
N-H	[NH]C(=O)c1nccc(-c2ccccc2)n1 + [H] (hydrogen atom)	483
C-C	NC(=O)c1n[c]ccn1 + [c]1ccccc1 (phenyl radical)	481
C-H	NC(=O)c1nc[c]c(-c2ccccc2)n1 + [H] (hydrogen atom)	474
C-H	NC(=O)c1nccc(-c2cc[c]cc2)n1 + [H] (hydrogen atom)	472
C-H	NC(=O)c1nccc(-c2c[c]ccc2)n1 + [H] (hydrogen atom)	472
C-H	NC(=O)c1nccc(-c2[c]cccc2)n1 + [H] (hydrogen atom)	466
C-H	NC(=O)c1n[c]cc(-c2ccccc2)n1 + [H] (hydrogen atom)	450
C-N	[NH2] (amino radical) + O=[C]c1nccc(-c2ccccc2)n1	428
C-C	N[C]=O + [c]1nccc(-c2ccccc2)n1	404

## C=C(C)CC(Cl)C(C)=O

bond	radicals formed	bond dissociation enthalpy (kJ/mol)
C-H	[CH]=C(C)CC(Cl)C(C)=O + [H] (hydrogen atom)	469
C-C	C=[C]CC(Cl)C(C)=O + [CH3] (methyl radical)	418
C-C	C=[C]C + [CH2]C(Cl)C(C)=O	412
C-H	[CH2]C(=O)C(Cl)CC(=C)C + [H] (hydrogen atom)	402
C-H	[CH2]C(=C)CC(Cl)C(C)=O + [H] (hydrogen atom)	371
C-H	C=C(C)[CH]C(Cl)C(C)=O + [H] (hydrogen atom)	367
C-H	C=C(C)C[C](Cl)C(C)=O + [H] (hydrogen atom)	362
C-C	C=C(C)CC(Cl)[C]=O + [CH3] (methyl radical)	358
C-C	C=C(C)C[CH]Cl + C[C]=O (acetyl radical)	333
C-Cl	C=C(C)C[CH]C(C)=O + [Cl] (chlorine atom)	314
C-C	[CH2]C(=C)C + CC(=O)[CH]Cl	281

## N#CCc1ccccn1 (2-cyanomethylpyridine)

bond	radicals formed	bond dissociation enthalpy (kJ/mol)
C-H	N#CCc1[c]cccn1 + [H] (hydrogen atom)	477
C-H	N#CCc1cc[c]cn1 + [H] (hydrogen atom)	477
C-H	N#CCc1c[c]ccn1 + [H] (hydrogen atom)	470
C-C	[C]#N + [CH2]c1ccccn1	458
C-H	N#CCc1ccc[c]n1 + [H] (hydrogen atom)	451
C-C	[CH2]C#N + [c]1ccccn1	387
C-H	N#C[CH]c1ccccn1 + [H] (hydrogen atom)	354

## CN(C)C1CCC(c2ccncc2)C1

bond	radicals formed	bond dissociation enthalpy (kJ/mol)
C-H	CN(C)C1CCC(c2[c]cncc2)C1 + [H] (hydrogen atom)	471
C-H	CN(C)C1CCC(c2c[c]ncc2)C1 + [H] (hydrogen atom)	449
C-C	CN(C)C1C[CH]CC1 + [c]1ccncc1	416
C-H	CN(C)C1[CH]CC(c2ccncc2)C1 + [H] (hydrogen atom)	409
C-H	CN(C)C1[CH]C(c2ccncc2)CC1 + [H] (hydrogen atom)	409
C-H	CN(C)C1C[CH]C(c2ccncc2)C1 + [H] (hydrogen atom)	403
C-H	[CH2]N(C)C1CCC(c2ccncc2)C1 + [H] (hydrogen atom)	389
C-H	CN(C)[C]1CCC(c2ccncc2)C1 + [H] (hydrogen atom)	376
C-H	CN(C)C1CC[C](c2ccncc2)C1 + [H] (hydrogen atom)	348
C-N	[CH3] (methyl radical) + C[N]C1CCC(c2ccncc2)C1	329
C-N	C[N]C + [CH]1CCC(c2ccncc2)C1	321

## N#Cc1ccc(-c2ncccn2)cc1

bond	radicals formed	bond dissociation enthalpy (kJ/mol)
C-C	[C]#N + [c]1ccc(-c2ncccn2)cc1	561
C-C	N#Cc1cc[c]cc1 + [c]1ncccn1	495
C-H	N#Cc1ccc(-c2nc[c]cn2)cc1 + [H] (hydrogen atom)	481
C-H	N#Cc1c[c]c(-c2ncccn2)cc1 + [H] (hydrogen atom)	480
C-H	N#Cc1[c]cc(-c2ncccn2)cc1 + [H] (hydrogen atom)	479
C-H	N#Cc1ccc(-c2n[c]ccn2)cc1 + [H] (hydrogen atom)	446

## N#CC(N)CCF

bond	radicals formed	bond dissociation enthalpy (kJ/mol)
C-F	[CH2]CC(N)C#N + [F] (fluorine atom)	472
C-C	[C]#N + N[CH]CCF	466
N-H	N#CC([NH])CCF + [H] (hydrogen atom)	429
C-H	N#CC(N)[CH]CF + [H] (hydrogen atom)	429
C-H	N#CC(N)C[CH]F + [H] (hydrogen atom)	420
C-C	[CH2]C(N)C#N + [CH2]F	392
C-H	N#C[C](N)CCF + [H] (hydrogen atom)	344
C-N	N#C[CH]CCF + [NH2] (amino radical)	329
C-C	N#C[CH]N + [CH2]CF	314